Calculated bonds broken and formed (isolated molecules, 298.15 K, bond dissociation enthalpies in kcal/mol, from a machine-learned potential, ±0.5 kcal/mol)

O=Cc1ccccc1S + CCl (chloromethane) -> Cc1ccc(C=O)c(S)c1 + Cl (hydrogen chloride): ΔH -10.7 kcal/mol
  broken: C-H in O=Cc1ccccc1S 112.8, C-Cl in CCl (chloromethane) 83.6
  formed: C-C in Cc1ccc(C=O)c(S)c1 104.1, H-Cl in Cl (hydrogen chloride) 103.0